# Conformers of C#CCC[C@@](O)(CCO)OC (computed, gas phase, atoms numbered as in the SMILES, hydrogens last, machine-learned potential, ±0.004 eV)

| conformer | shape | energy above the lowest (eV) |
| --- | --- | --- |
| 1 | C2-C3-C4-C5 -63°; C3-C4-C5-O6 70°; C4-C5-O6-H17 -44°; C4-C5-C7-C8 60°; C5-C7-C8-O9 61°; hydrogen bond O9-H···O10 2.02 Å | 0.000 |
| 2 | C2-C3-C4-C5 -74°; C3-C4-C5-O6 178°; C4-C5-O6-H17 159°; C4-C5-C7-C8 178°; C5-C7-C8-O9 64°; hydrogen bond O6-H···O9 1.88 Å | 0.059 |
| 3 | C2-C3-C4-C5 81°; C3-C4-C5-O6 179°; C4-C5-O6-H17 -53°; C4-C5-C7-C8 -61°; C5-C7-C8-O9 -74°; hydrogen bond O9-H···O6 2.01 Å | 0.059 |
| 4 | C2-C3-C4-C5 179°; C3-C4-C5-O6 54°; C4-C5-O6-H17 156°; C4-C5-C7-C8 173°; C5-C7-C8-O9 63°; hydrogen bond O6-H···O9 1.90 Å | 0.089 |
| 5 | C2-C3-C4-C5 179°; C3-C4-C5-O6 59°; C4-C5-O6-H17 164°; C4-C5-C7-C8 173°; C5-C7-C8-O9 64°; hydrogen bond O6-H···O9 1.92 Å | 0.096 |